## Bond lengths and angles, calculated (isolated molecules, atoms numbered as in the SMILES, hydrogens last)

### CS[C@@H]1CCC[C@H]([N+](=O)[O-])[C@@H]1OC(=O)n1cnc(C#N)n1

bond	length (Å)
C1-S2	1.802
S2-C3	1.807
C3-C4	1.527
C4-C5	1.525
C5-C6	1.527
C6-C7	1.514
C7-N8	1.514
N8=O9	1.217
N8-O10	1.222
C7-C11	1.520
C11-O12	1.442
O12-C13	1.320
C13=O14	1.195
C13-N15	1.415
N15:C16	1.360
C16:N17	1.307
N17:C18	1.369
C18-C19	1.430
C19#N20	1.156
C18:N21	1.318
C11-C3	1.527
N21:N15	1.353
C1-H22	1.087
C1-H23	1.088
C1-H24	1.087
C3-H25	1.095
C4-H26	1.092
C4-H27	1.089
C5-H28	1.089
C5-H29	1.094
C6-H30	1.087
C6-H31	1.090
C7-H32	1.091
C11-H33	1.086
C16-H34	1.075

angle	value (degrees)
C1-S2-C3	100.6
S2-C3-C4	108.6
S2-C3-C11	112.6
C4-C3-C11	111.1
C3-C4-C5	110.9
C4-C5-C6	111.6
C5-C6-C7	109.1
C6-C7-N8	112.1
C6-C7-C11	112.9
N8-C7-C11	108.2
C7-N8-O9	118.2
C7-N8-O10	116.4
O9-N8-O10	125.4
C7-C11-O12	106.0

### CS[C@@H]1CCC[C@H]([N+](=O)[O-])[C@H]1OC(=O)n1cnc(C#N)n1

bond	length (Å)
C1-S2	1.803
S2-C3	1.809
C3-C4	1.527
C4-C5	1.526
C5-C6	1.525
C6-C7	1.522
C7-N8	1.503
N8=O9	1.220
N8-O10	1.221
C7-C11	1.514
C11-O12	1.439
O12-C13	1.338
C13=O14	1.188
C13-N15	1.416
N15:C16	1.362
C16:N17	1.306
N17:C18	1.370
C18-C19	1.431
C19#N20	1.156
C18:N21	1.317
C11-C3	1.527
N21:N15	1.352
C1-H22	1.087
C1-H23	1.086
C1-H24	1.088
C3-H25	1.095
C4-H26	1.089
C4-H27	1.093
C5-H28	1.093
C5-H29	1.089
C6-H30	1.092
C6-H31	1.089
C7-H32	1.088
C11-H33	1.089
C16-H34	1.074

angle	value (degrees)
C1-S2-C3	102.4
S2-C3-C4	114.4
S2-C3-C11	113.1
C4-C3-C11	109.6
C3-C4-C5	111.0
C4-C5-C6	111.1
C5-C6-C7	109.6
C6-C7-N8	108.9
C6-C7-C11	111.2
N8-C7-C11	109.7
C7-N8-O9	116.9
C7-N8-O10	117.3
O9-N8-O10	125.7
C7-C11-O12	106.7

### CS[C@@H]1CCC[C@@]1(B(O)OC#Cc1c[nH]c2ccncc12)P(C)C

bond	length (Å)
C1-S2	1.803
S2-C3	1.816
C3-C4	1.531
C4-C5	1.522
C5-C6	1.526
C6-C7	1.555
C7-B8	1.567
B8-O9	1.348
B8-O10	1.398
O10-C11	1.307
C11#C12	1.205
C12-C13	1.419
C13:C14	1.370
C14:N15	1.381
N15:C16	1.369
C16:C17	1.394
C17:C18	1.383
C18:N19	1.351
N19:C20	1.327
C20:C21	1.397
C7-P22	1.886
P22-C23	1.839
P22-C24	1.840
C7-C3	1.569
C21:C13	1.440
C21:C16	1.404
C1-H25	1.088
C1-H26	1.087
C1-H27	1.086
C3-H28	1.095
C4-H29	1.089
C4-H30	1.092
C5-H31	1.089
C5-H32	1.091
C6-H33	1.091
C6-H34	1.091
O9-H35	0.971
C14-H36	1.075
N15-H37	1.002
C17-H38	1.080
C18-H39	1.082
C20-H40	1.084
C23-H41	1.090
C23-H42	1.090
C23-H43	1.090
C24-H44	1.090
C24-H45	1.089
C24-H46	1.091

angle	value (degrees)
C1-S2-C3	102.6
S2-C3-C4	114.4
S2-C3-C7	119.0
C4-C3-C7	105.7
C3-C4-C5	103.0
C4-C5-C6	102.5
C5-C6-C7	105.0
C6-C7-B8	113.1
C6-C7-P22	106.4
C6-C7-C3	104.3
B8-C7-P22	107.0
B8-C7-C3	119.7
P22-C7-C3	105.4
C7-B8-O9	127.4

### CS[C@@H]1CCC[C@@]1(N)S(=O)(=O)N[C@]12CCCS[C@@]1(F)C2

bond	length (Å)
C1-S2	1.803
S2-C3	1.804
C3-C4	1.539
C4-C5	1.540
C5-C6	1.537
C6-C7	1.529
C7-N8	1.430
C7-S9	1.823
S9=O10	1.432
S9=O11	1.432
S9-N12	1.647
N12-C13	1.440
C13-C14	1.513
C14-C15	1.523
C15-C16	1.521
C16-S17	1.810
S17-C18	1.776
C18-F19	1.377
C18-C20	1.495
C7-C3	1.550
C18-C13	1.517
C20-C13	1.514
C1-H21	1.088
C1-H22	1.085
C1-H23	1.088
C3-H24	1.091
C4-H25	1.088
C4-H26	1.088
C5-H27	1.087
C5-H28	1.088
C6-H29	1.088
C6-H30	1.091
N8-H31	1.013
N8-H32	1.011
N12-H33	1.008
C14-H34	1.091
C14-H35	1.088
C15-H36	1.091
C15-H37	1.092
C16-H38	1.089
C16-H39	1.090
C20-H40	1.080
C20-H41	1.082

angle	value (degrees)
C1-S2-C3	102.1
S2-C3-C4	109.8
S2-C3-C7	117.7
C4-C3-C7	102.5
C3-C4-C5	106.3
C4-C5-C6	105.7
C5-C6-C7	103.8
C6-C7-N8	111.2
C6-C7-S9	111.4
C6-C7-C3	101.7
N8-C7-S9	112.2
N8-C7-C3	110.4
S9-C7-C3	109.6
C7-S9-O10	107.7

### CS[C@@H]1CCC[C@@H]1S(N)(=O)=O

bond	length (Å)
C1-S2	1.807
S2-C3	1.827
C3-C4	1.530
C4-C5	1.533
C5-C6	1.547
C6-C7	1.538
C7-S8	1.782
S8-N9	1.631
S8=O10	1.428
S8=O11	1.429
C7-C3	1.537
C1-H12	1.087
C1-H13	1.087
C1-H14	1.086
C3-H15	1.088
C4-H16	1.087
C4-H17	1.092
C5-H18	1.090
C5-H19	1.087
C6-H20	1.089
C6-H21	1.087
C7-H22	1.094
N9-H23	1.009
N9-H24	1.015

angle	value (degrees)
C1-S2-C3	100.5
S2-C3-C4	109.6
S2-C3-C7	115.6
C4-C3-C7	100.2
C3-C4-C5	103.7
C4-C5-C6	105.2
C5-C6-C7	104.8
C6-C7-S8	115.5
C6-C7-C3	105.9
S8-C7-C3	117.5
C7-S8-N9	108.9
C7-S8-O10	106.9
C7-S8-O11	106.1
N9-S8-O10	105.9

### CS[C@@H]1CCC[C@@H]1[Si](C)(C)C

bond	length (Å)
C1-S2	1.800
S2-C3	1.819
C3-C4	1.530
C4-C5	1.538
C5-C6	1.549
C6-C7	1.542
C7-Si8	1.888
Si8-C9	1.869
Si8-C10	1.873
Si8-C11	1.869
C7-C3	1.535
C1-H12	1.087
C1-H13	1.089
C1-H14	1.087
C3-H15	1.092
C4-H16	1.093
C4-H17	1.089
C5-H18	1.089
C5-H19	1.088
C6-H20	1.090
C6-H21	1.089
C7-H22	1.099
C9-H23	1.092
C9-H24	1.091
C9-H25	1.091
C10-H26	1.091
C10-H27	1.091
C10-H28	1.091
C11-H29	1.092
C11-H30	1.091
C11-H31	1.089

angle	value (degrees)
C1-S2-C3	99.3
S2-C3-C4	112.2
S2-C3-C7	110.3
C4-C3-C7	102.5
C3-C4-C5	104.8
C4-C5-C6	105.9
C5-C6-C7	105.7
C6-C7-Si8	116.5
C6-C7-C3	103.4
Si8-C7-C3	119.6
C7-Si8-C9	109.0
C7-Si8-C10	106.5
C7-Si8-C11	113.0
C9-Si8-C10	109.7